## Computed enthalpies of isomers of C9H17O3P (isolated molecules, 298.15 K, from a machine-learned potential, ±1 kJ/mol)

| isomer | relative enthalpy (kJ/mol) |
| --- | --- |
| COC(=O)[C@H]1CCC[C@@H]1P(C)(C)=O | 0.0 |
| COC(=O)[C@H]1CCC[C@H]1P(C)(C)=O | 9.5 |